# Computed bond lengths and angles (gas phase, atoms numbered as in the SMILES, hydrogens last)

## C[Si](C)(C)N(C(=O)[C@@H]1OC[C@H]2CCN[C@H]2O1)c1nnon1

| bond | length (Å) |
| --- | --- |
| C1-Si2 | 1.860 |
| Si2-C3 | 1.853 |
| Si2-C4 | 1.854 |
| Si2-N5 | 1.803 |
| N5-C6 | 1.388 |
| C6=O7 | 1.209 |
| C6-C8 | 1.540 |
| C8-O9 | 1.390 |
| O9-C10 | 1.426 |
| C10-C11 | 1.519 |
| C11-C12 | 1.540 |
| C12-C13 | 1.526 |
| C13-N14 | 1.460 |
| N14-C15 | 1.426 |
| C15-O16 | 1.449 |
| N5-C17 | 1.383 |
| C17:N18 | 1.387 |
| N18:N19 | 1.249 |
| N19:O20 | 1.402 |
| O20:N21 | 1.354 |
| O16-C8 | 1.404 |
| N21:C17 | 1.300 |
| C15-C11 | 1.547 |
| C1-H22 | 1.091 |
| C1-H23 | 1.089 |
| C1-H24 | 1.092 |
| C3-H25 | 1.090 |
| C3-H26 | 1.088 |
| C3-H27 | 1.091 |
| C4-H28 | 1.088 |
| C4-H29 | 1.091 |
| C4-H30 | 1.092 |
| C8-H31 | 1.095 |
| C10-H32 | 1.087 |
| C10-H33 | 1.092 |
| C11-H34 | 1.090 |
| C12-H35 | 1.089 |
| C12-H36 | 1.089 |
| C13-H37 | 1.093 |
| C13-H38 | 1.088 |
| N14-H39 | 1.009 |
| C15-H40 | 1.087 |

| angle | value (degrees) |
| --- | --- |
| C1-Si2-C3 | 111.1 |
| C1-Si2-C4 | 110.1 |
| C1-Si2-N5 | 104.4 |
| C3-Si2-C4 | 113.1 |
| C3-Si2-N5 | 108.9 |
| C4-Si2-N5 | 108.7 |
| Si2-N5-C6 | 117.5 |
| Si2-N5-C17 | 122.2 |
| C6-N5-C17 | 120.3 |
| N5-C6-O7 | 120.4 |
| N5-C6-C8 | 117.5 |
| O7-C6-C8 | 122.0 |
| C6-C8-O9 | 110.8 |
| C6-C8-O16 | 104.1 |

## C[Si](C)(C)N(C(=O)Nc1ccnnc1)C(=O)C(F)(F)c1nnns1

| bond | length (Å) |
| --- | --- |
| C1-Si2 | 1.855 |
| Si2-C3 | 1.851 |
| Si2-C4 | 1.856 |
| Si2-N5 | 1.818 |
| N5-C6 | 1.443 |
| C6=O7 | 1.204 |
| C6-N8 | 1.362 |
| N8-C9 | 1.397 |
| C9:C10 | 1.383 |
| C10:C11 | 1.387 |
| C11:N12 | 1.332 |
| N12:N13 | 1.330 |
| N13:C14 | 1.331 |
| N5-C15 | 1.356 |
| C15=O16 | 1.214 |
| C15-C17 | 1.550 |
| C17-F18 | 1.345 |
| C17-F19 | 1.351 |
| C17-C20 | 1.507 |
| C20:N21 | 1.308 |
| N21:N22 | 1.355 |
| N22:N23 | 1.278 |
| N23:S24 | 1.673 |
| C14:C9 | 1.401 |
| S24:C20 | 1.686 |
| C1-H25 | 1.092 |
| C1-H26 | 1.091 |
| C1-H27 | 1.088 |
| C3-H28 | 1.091 |
| C3-H29 | 1.088 |
| C3-H30 | 1.090 |
| C4-H31 | 1.091 |
| C4-H32 | 1.088 |
| C4-H33 | 1.092 |
| N8-H34 | 1.012 |
| C10-H35 | 1.082 |
| C11-H36 | 1.081 |
| C14-H37 | 1.077 |

| angle | value (degrees) |
| --- | --- |
| C1-Si2-C3 | 113.4 |
| C1-Si2-C4 | 110.3 |
| C1-Si2-N5 | 107.5 |
| C3-Si2-C4 | 111.9 |
| C3-Si2-N5 | 108.6 |
| C4-Si2-N5 | 104.6 |
| Si2-N5-C6 | 117.9 |
| Si2-N5-C15 | 116.7 |
| C6-N5-C15 | 125.1 |
| N5-C6-O7 | 121.5 |
| N5-C6-N8 | 112.0 |
| O7-C6-N8 | 126.3 |
| C6-N8-C9 | 126.7 |
| N8-C9-C10 | 118.4 |

## C[Si](C)(C)N(C(=O)c1cn[nH]c1)c1nncc(OCCO)n1

| bond | length (Å) |
| --- | --- |
| C1-Si2 | 1.860 |
| Si2-C3 | 1.860 |
| Si2-C4 | 1.854 |
| Si2-N5 | 1.808 |
| N5-C6 | 1.379 |
| C6=O7 | 1.222 |
| C6-C8 | 1.478 |
| C8:C9 | 1.412 |
| C9:N10 | 1.327 |
| N10:N11 | 1.350 |
| N11:C12 | 1.343 |
| N5-C13 | 1.403 |
| C13:N14 | 1.323 |
| N14:N15 | 1.345 |
| N15:C16 | 1.312 |
| C16:C17 | 1.412 |
| C17-O18 | 1.327 |
| O18-C19 | 1.439 |
| C19-C20 | 1.514 |
| C20-O21 | 1.408 |
| C17:N22 | 1.311 |
| C12:C8 | 1.381 |
| N22:C13 | 1.345 |
| C1-H23 | 1.093 |
| C1-H24 | 1.087 |
| C1-H25 | 1.092 |
| C3-H26 | 1.091 |
| C3-H27 | 1.092 |
| C3-H28 | 1.087 |
| C4-H29 | 1.091 |
| C4-H30 | 1.090 |
| C4-H31 | 1.089 |
| C9-H32 | 1.077 |
| N11-H33 | 1.003 |
| C12-H34 | 1.075 |
| C16-H35 | 1.080 |
| C19-H36 | 1.088 |
| C19-H37 | 1.089 |
| C20-H38 | 1.089 |
| C20-H39 | 1.095 |
| O21-H40 | 0.966 |

| angle | value (degrees) |
| --- | --- |
| C1-Si2-C3 | 107.7 |
| C1-Si2-C4 | 111.2 |
| C1-Si2-N5 | 106.8 |
| C3-Si2-C4 | 113.0 |
| C3-Si2-N5 | 109.3 |
| C4-Si2-N5 | 108.6 |
| Si2-N5-C6 | 115.9 |
| Si2-N5-C13 | 121.8 |
| C6-N5-C13 | 122.1 |
| N5-C6-O7 | 119.6 |
| N5-C6-C8 | 120.8 |
| O7-C6-C8 | 119.5 |
| C6-C8-C9 | 133.6 |
| C6-C8-C12 | 122.0 |

## C[Si](C)(C)N(C(=O)c1ncn[nH]1)[C@@H]1CCNC1

| bond | length (Å) |
| --- | --- |
| C1-Si2 | 1.855 |
| Si2-C3 | 1.870 |
| Si2-C4 | 1.866 |
| Si2-N5 | 1.797 |
| N5-C6 | 1.353 |
| C6=O7 | 1.229 |
| C6-C8 | 1.486 |
| C8:N9 | 1.321 |
| N9:C10 | 1.358 |
| C10:N11 | 1.324 |
| N11:N12 | 1.343 |
| N5-C13 | 1.482 |
| C13-C14 | 1.541 |
| C14-C15 | 1.534 |
| C15-N16 | 1.464 |
| N16-C17 | 1.460 |
| N12:C8 | 1.341 |
| C17-C13 | 1.556 |
| C1-H18 | 1.088 |
| C1-H19 | 1.091 |
| C1-H20 | 1.092 |
| C3-H21 | 1.089 |
| C3-H22 | 1.091 |
| C3-H23 | 1.092 |
| C4-H24 | 1.092 |
| C4-H25 | 1.086 |
| C4-H26 | 1.091 |
| C10-H27 | 1.075 |
| N12-H28 | 1.006 |
| C13-H29 | 1.087 |
| C14-H30 | 1.089 |
| C14-H31 | 1.089 |
| C15-H32 | 1.088 |
| C15-H33 | 1.093 |
| N16-H34 | 1.013 |
| C17-H35 | 1.091 |
| C17-H36 | 1.087 |

| angle | value (degrees) |
| --- | --- |
| C1-Si2-C3 | 108.9 |
| C1-Si2-C4 | 114.2 |
| C1-Si2-N5 | 110.1 |
| C3-Si2-C4 | 105.6 |
| C3-Si2-N5 | 106.0 |
| C4-Si2-N5 | 111.6 |
| Si2-N5-C6 | 127.0 |
| Si2-N5-C13 | 116.6 |
| C6-N5-C13 | 115.6 |
| N5-C6-O7 | 125.2 |
| N5-C6-C8 | 118.4 |
| O7-C6-C8 | 116.3 |
| C6-C8-N9 | 130.2 |
| C6-C8-N12 | 119.8 |